Conformers (computed, isolated molecules, atoms numbered as in the SMILES, hydrogens last, from a machine-learned potential, ±0.4 kJ/mol)

**C=CN1C[C@H]1c1cccs1**

conformer,shape,ΔE (kJ/mol)
1,C1-C2-N3-C4 111°; C4-C5-C6-C7 66°,0.00
2,C1-C2-N3-C4 42°; C4-C5-C6-C7 -13°,4.21
3,C1-C2-N3-C4 -151°; C4-C5-C6-C7 62°,8.84
4,C1-C2-N3-C4 145°; C4-C5-C6-C7 -25°,14.74
5,C1-C2-N3-C4 161°; C4-C5-C6-C7 161°,14.84

**FC(F)(F)Oc1noc2cncnc12**

conformer,shape,ΔE (kJ/mol)
1,F1-C2-O5-C6 -61°; C2-O5-C6-N7 0°,0.00
2,F1-C2-O5-C6 -62°; C2-O5-C6-N7 -179°,5.24

**C[C@H](CCCN)C(=O)N=[N+]=[N-]**

conformer,shape,ΔE (kJ/mol)
1,C1-C2-C3-C4 -180°; C2-C3-C4-C5 -176°; C3-C4-C5-N6 65°; C4-C5-N6-H22 -173°; C1-C2-C7-O8 -115°,0.00
2,C1-C2-C3-C4 179°; C2-C3-C4-C5 -179°; C3-C4-C5-N6 180°; C4-C5-N6-H22 -59°; C1-C2-C7-O8 -115°,1.01
3,C1-C2-C3-C4 -177°; C2-C3-C4-C5 -75°; C3-C4-C5-N6 61°; C4-C5-N6-H22 171°; C1-C2-C7-O8 -132°,1.06
4,C1-C2-C3-C4 179°; C2-C3-C4-C5 -179°; C3-C4-C5-N6 -179°; C4-C5-N6-H22 178°; C1-C2-C7-O8 -111°,1.51
5,C1-C2-C3-C4 -176°; C2-C3-C4-C5 -61°; C3-C4-C5-N6 -175°; C4-C5-N6-H22 -65°; C1-C2-C7-O8 -123°,2.08